**Proton affinities, computed (isolated molecules, 298.15 K, ±0.03 eV)**

COc1ccc2ccc(C(F)(F)F)cc2n1

ion formed                      atom  proton affinity (eV)
COc1ccc2ccc(C(F)(F)F)cc2[nH+]1  N     9.570
C[OH+]c1ccc2ccc(C(F)(F)F)cc2n1  O     7.920

COc1ccc2ccc(C(F)(F)F)nc2c1

ion formed                      atom  proton affinity (eV)
COc1ccc2ccc(C(F)(F)F)[nH+]c2c1  N     9.658
C[OH+]c1ccc2ccc(C(F)(F)F)nc2c1  O     7.875